**Computed proton affinities (gas phase, 298.15 K, ±1.9 kJ/mol)**

OB(O)C1CCN1:

ion formed	atom	proton affinity (kJ/mol)
OB(O)C1CC[NH2+]1	N	957.9

OCc1cocn1:

ion formed	atom	proton affinity (kJ/mol)
OCc1coc[nH+]1	N	896.3

NNc1n[nH]nc1N:

ion formed	atom	proton affinity (kJ/mol)
NNc1[nH+][nH]nc1N	N	904.5
NNc1n[nH][nH+]c1N	N	904.4
NNc1n[nH]nc1[NH3+]	N	898.8
Nc1n[nH]nc1N[NH3+]	N	890.9
N[NH2+]c1n[nH]nc1N	N	868.1

CS(=O)C(C)(O)O:

ion formed	atom	proton affinity (kJ/mol)
CS(=[OH+])C(C)(O)O	O	878.7

CC(N=O)B(O)O:

ion formed	atom	proton affinity (kJ/mol)
CC(N=O)B(O)[OH2+]	O	745.6

COC(O)CN(C)C:

ion formed	atom	proton affinity (kJ/mol)
COC(O)C[NH+](C)C	N	969.2

CC(Br)CCCN:

ion formed	atom	proton affinity (kJ/mol)
CC(Br)CCC[NH3+]	N	936.5

C=CCOC=CC(N)=O:

ion formed	atom	proton affinity (kJ/mol)
C=CCOC=CC(N)=[OH+]	O	937.6

COC(=O)c1nnsn1:

ion formed	atom	proton affinity (kJ/mol)
COC(=O)c1nsn[nH+]1	N	834.3
COC(=[OH+])c1nnsn1	O	812.5
COC(=O)c1nns[nH+]1	N	785.6
COC(=O)c1n[nH+]sn1	N	781.8
C[OH+]C(=O)c1nnsn1	O	734.8

Nc1cc(=O)cco1:

ion formed	atom	proton affinity (kJ/mol)
[NH3+]c1cc(=O)cco1	N	799.4

CN1C=CNC=C1:

ion formed	atom	proton affinity (kJ/mol)
C[NH+]1C=CNC=C1	N	950.5
CN1C=C[NH2+]C=C1	N	927.0

C[Si](C)(C)CC=NO:

ion formed	atom	proton affinity (kJ/mol)
C[Si](C)(C)CC=[NH+]O	N	893.9
C[Si](C)(C)CC=N[OH2+]	O	789.6